Calculated reaction enthalpies from bond strengths (isolated molecules, 298.15 K, bond dissociation enthalpies in kJ/mol, from a machine-learned potential, ±2 kJ/mol)

CC(C)CCCCCO + S -> CC(C)CCCS + CCO: ΔH 13 kJ/mol
  broken: C-C in CC(C)CCCCCO 372, S-H in S 380
  formed: C-S in CC(C)CCCS 313, C-H in CCO 426

CCCCC(=O)N=[N+]=[N-] + BrBr -> CCCBr + [N-]=[N+]=NC(=O)CBr: ΔH -8 kJ/mol
  broken: C-C in CCCCC(=O)N=[N+]=[N-] 357, Br-Br in BrBr 192
  formed: C-Br in CCCBr 299, C-Br in [N-]=[N+]=NC(=O)CBr 258

CCCCC(=O)OO + BrBr -> Br + O=C(CCCCBr)OO: ΔH -46 kJ/mol
  broken: H-C in CCCCC(=O)OO 425, Br-Br in BrBr 192
  formed: H-Br in Br 365, C-Br in O=C(CCCCBr)OO 298

CCCCCCC(C)C + Cl -> CCCl + CCCCC(C)C: ΔH 21 kJ/mol
  broken: C-C in CCCCCCC(C)C 368, Cl-H in Cl 431
  formed: C-Cl in CCCl 354, C-H in CCCCC(C)C 424

CCCCCCC1CC1 + OO -> O + CCCCC(O)CC1CC1: ΔH -272 kJ/mol
  broken: H-C in CCCCCCC1CC1 414, O-O in OO 210
  formed: H-O in O 496, C-O in CCCCC(O)CC1CC1 400